Reaction thermochemistry (calculated, gas phase, 298.15 K, from a machine-learned potential, ±2 kJ/mol)

reaction: ΔH (kJ/mol); ΔG (kJ/mol)
CCP(=O)(O)O + chlorine, ClCl = O=P(O)(O)CCCl + hydrogen chloride, Cl: -114.6; -108.6
CCP(=O)(O)O + chlorine, ClCl = CC(Cl)P(=O)(O)O + hydrogen chloride, Cl: -107.0; -100.9
C=C=CN + hydrogen, [H][H] = C=CCN: -157.7; -119.7
C=C=CN + water, O = NC=CCO: -98.6; -50.4
BCP(C)C + chlorine, ClCl = BC(Cl)P(C)C + hydrogen chloride, Cl: -117.4; -114.2
BCP(C)C + chlorine, ClCl = BCP(C)CCl + hydrogen chloride, Cl: -113.8; -111.4
C=CC(C)S(C)=O + hydrogen bromide, Br = CC(CCBr)S(C)=O: -69.1; -22.7
C=CC(C)S(C)=O + hydrogen chloride, Cl = CC(Cl)C(C)S(C)=O: -66.1; -20.3
CSC1COC(C#N)C1 + water, O = CSC1COC(C(N)=O)C1: -98.7; -48.6
CSC1COC(C#N)C1 + chlorine, ClCl = CSC1CC(C#N)OC1Cl + hydrogen chloride, Cl: -137.2; -136.2
c1nncc2c1CC2 + chlorine, ClCl = Clc1nncc2c1CC2 + hydrogen chloride, Cl: -125.9; -125.8
c1nncc2c1CC2 + chlorine, ClCl = ClC1Cc2cnncc21 + hydrogen chloride, Cl: -117.3; -117.6